**Computed bonds broken and formed (isolated molecules, 298.15 K, bond dissociation enthalpies in kJ/mol, ±3 kJ/mol)**

CCCNC(=O)c1cccc([N+](=O)[O-])c1 + ClCl -> CCC(Cl)NC(=O)c1cccc([N+](=O)[O-])c1 + Cl
Broken: C-H in CCCNC(=O)c1cccc([N+](=O)[O-])c1 389.1, Cl-Cl in ClCl 242.0
Formed: C-Cl in CCC(Cl)NC(=O)c1cccc([N+](=O)[O-])c1 331.4, H-Cl in Cl 431.1
ΔH = 631.1 - 762.5 = -131.4 kJ/mol

CCNC(=O)c1cccc(CO)c1 + Br -> OCBr + CCNC(=O)c1ccccc1
Broken: C-C in CCNC(=O)c1cccc(CO)c1 415.8, Br-H in Br 364.7
Formed: C-Br in OCBr 287.5, C-H in CCNC(=O)c1ccccc1 471.7
ΔH = 780.5 - 759.2 = 21.3 kJ/mol